Geometry and vibrations of CCc1cc(-c2cccs2)[nH]n1, C9H10N2S, computed (isolated molecules, Å, at the energy minimum)

Vibrational wavenumbers, cm⁻¹: 23, 46, 78, 96, 155, 212, 296, 313, 327, 418, 434, 495, 530, 587, 637, 672, 702, 709, 725, 764, 791, 810, 841, 867, 915, 941, 974, 1010, 1060, 1066, 1084, 1096, 1103, 1176, 1198, 1258, 1278, 1325, 1350, 1372, 1413, 1434, 1467, 1477, 1490, 1505, 1506, 1522, 1556, 1643, 3041, 3049, 3099, 3120, 3126, 3208, 3227, 3256, 3257, 3680
Zero-point energy: 109.8 kcal/mol
Entropy at 298.15 K (vibrations below 60 cm^-1 counted as 60): 439.1 J/(mol K)
Rotational constants (GHz): 2.360, 0.406, 0.370

22
C9H10N2S
H -1.8414 -3.2819 -3.7293
H 2.4126 1.8265 2.4450
H 1.4319 0.9117 4.5603
H 0.1698 1.6125 3.5427
C 0.9048 0.8123 3.6126
C -1.6361 -2.3676 -3.1992
H -3.0225 -0.9603 -4.0663
N 1.0452 1.8031 0.3246
C 0.0401 0.0271 -0.6352
C 1.1871 0.7476 1.1222
H -2.0666 0.8452 -2.4089
S -0.4263 -2.3292 -1.9901
H 0.3680 -0.1356 3.6214
H 0.1688 1.9517 -1.5077
H 2.6218 0.0841 2.5349
C -1.7078 -0.1714 -2.4706
C -0.7177 -0.6669 -1.6600
C 1.8788 0.8773 2.4383
N 0.3446 1.3439 -0.7296
H 0.5034 -1.3845 0.9858
C -2.2329 -1.1492 -3.3562
C 0.5741 -0.3966 0.5651